Calculated tautomeric equilibria (isolated molecules, 298.15 K, ±1.9 kJ/mol):

tautomer A: tautomer B, ΔH (A to B) (kJ/mol), ΔG (A to B) (kJ/mol), B at equilibrium (%)
CC(=O)CNCS(C)(=O)=O: CC(O)=CNCS(C)(=O)=O, 41, 40, <1
CC(=O)CNCS(C)(=O)=O: C=C(O)CNCS(C)(=O)=O, 57, 57, <1